**Computed conformers (isolated molecules, atoms numbered as in the SMILES, hydrogens last, ±0.004 eV)**

**C=C(C)COC(=O)/C=C/C(F)F**

| conformer | shape | energy above the lowest (eV) |
| --- | --- | --- |
| 1 | C1-C2-C4-O5 -122°; C2-C4-O5-C6 -177°; C4-O5-C6-O7 1°; O5-C6-C8-C9 180°; C8-C9-C10-F11 -121° | 0.000 |
| 2 | C1-C2-C4-O5 -122°; C2-C4-O5-C6 -101°; C4-O5-C6-O7 0°; O5-C6-C8-C9 178°; C8-C9-C10-F11 -124° | 0.006 |
| 3 | C1-C2-C4-O5 -121°; C2-C4-O5-C6 -177°; C4-O5-C6-O7 1°; O5-C6-C8-C9 1°; C8-C9-C10-F11 -122° | 0.012 |
| 4 | C1-C2-C4-O5 0°; C2-C4-O5-C6 179°; C4-O5-C6-O7 0°; O5-C6-C8-C9 177°; C8-C9-C10-F11 6° | 0.015 |
| 5 | C1-C2-C4-O5 118°; C2-C4-O5-C6 -88°; C4-O5-C6-O7 -2°; O5-C6-C8-C9 178°; C8-C9-C10-F11 125° | 0.016 |

**C=C(C)COC(=O)/C=C\C(F)F**

| conformer | shape | energy above the lowest (eV) |
| --- | --- | --- |
| 1 | C1-C2-C4-O5 121°; C2-C4-O5-C6 177°; C4-O5-C6-O7 -1°; O5-C6-C8-C9 -179°; C8-C9-C10-F11 -121° | 0.000 |
| 2 | C1-C2-C4-O5 -122°; C2-C4-O5-C6 -100°; C4-O5-C6-O7 0°; O5-C6-C8-C9 178°; C8-C9-C10-F11 121° | 0.008 |
| 3 | C1-C2-C4-O5 -4°; C2-C4-O5-C6 -87°; C4-O5-C6-O7 -3°; O5-C6-C8-C9 -177°; C8-C9-C10-F11 -118° | 0.010 |
| 4 | C1-C2-C4-O5 -116°; C2-C4-O5-C6 87°; C4-O5-C6-O7 3°; O5-C6-C8-C9 179°; C8-C9-C10-F11 -123° | 0.011 |
| 5 | C1-C2-C4-O5 -1°; C2-C4-O5-C6 -180°; C4-O5-C6-O7 0°; O5-C6-C8-C9 -180°; C8-C9-C10-F11 -122° | 0.012 |

**C=C(C)COC(=O)/C=C\C(N)=O**

| conformer | shape | energy above the lowest (eV) |
| --- | --- | --- |
| 1 | C1-C2-C4-O5 122°; C2-C4-O5-C6 176°; C4-O5-C6-O7 0°; O5-C6-C8-C9 178°; C8-C9-C10-N11 -1°; hydrogen bond N11-H···O7 1.80 Å | 0.000 |
| 2 | C1-C2-C4-O5 117°; C2-C4-O5-C6 -88°; C4-O5-C6-O7 -2°; O5-C6-C8-C9 177°; C8-C9-C10-N11 6°; hydrogen bond N11-H···O7 1.80 Å | 0.012 |
| 3 | C1-C2-C4-O5 0°; C2-C4-O5-C6 180°; C4-O5-C6-O7 0°; O5-C6-C8-C9 180°; C8-C9-C10-N11 0°; hydrogen bond N11-H···O7 1.80 Å | 0.014 |

**C=C(C)COC(=O)/C=C/Cl**

| conformer | shape | energy above the lowest (eV) |
| --- | --- | --- |
| 1 | C1-C2-C4-O5 -123°; C2-C4-O5-C6 -177°; C4-O5-C6-O7 0°; O5-C6-C8-C9 179° | 0.000 |
| 2 | C1-C2-C4-O5 -1°; C2-C4-O5-C6 179°; C4-O5-C6-O7 0°; O5-C6-C8-C9 -180° | 0.011 |
| 3 | C1-C2-C4-O5 -117°; C2-C4-O5-C6 88°; C4-O5-C6-O7 3°; O5-C6-C8-C9 -180° | 0.012 |
| 4 | C1-C2-C4-O5 -122°; C2-C4-O5-C6 -177°; C4-O5-C6-O7 1°; O5-C6-C8-C9 1° | 0.019 |

19
C=C(C)COC(=O)/C=C/Cl conformer 1, 0.000 eV
C 2.80 0.61 1.14
C 1.76 0.85 0.35
C 1.89 1.38 -1.05
C 0.37 0.63 0.85
O -0.28 -0.31 -0.04
C -1.56 -0.56 0.25
O -2.16 -0.05 1.17
C -2.13 -1.53 -0.70
C -3.40 -1.90 -0.56
Cl -4.16 -3.03 -1.60
H 2.67 0.22 2.14
H 3.81 0.80 0.81
H 2.94 1.54 -1.30
H 1.36 2.32 -1.15
H 1.46 0.68 -1.76
H -0.21 1.56 0.84
H 0.36 0.23 1.86
H -1.50 -1.92 -1.49
H -4.02 -1.51 0.23

19
C=C(C)COC(=O)/C=C/Cl conformer 2, 0.011 eV
C 1.28 1.27 -1.63
C -0.02 0.98 -1.64
C -0.95 1.42 -2.73
C -0.69 0.18 -0.56
O 0.27 -0.21 0.43
C -0.24 -0.92 1.45
O -1.40 -1.21 1.56
C 0.83 -1.27 2.41
C 0.51 -1.98 3.49
Cl 1.66 -2.44 4.67
H 1.93 0.94 -0.84
H 1.71 1.85 -2.43
H -1.41 0.56 -3.22
H -1.76 2.02 -2.32
H -0.42 2.00 -3.48
H -1.48 0.76 -0.09
H -1.16 -0.71 -0.98
H 1.84 -0.95 2.21
H -0.50 -2.30 3.69

19
C=C(C)COC(=O)/C=C/Cl conformer 3, 0.012 eV
C 1.68 0.58 -1.86
C 1.50 0.75 -0.55
C 1.43 2.10 0.10
C 1.37 -0.43 0.36
O 0.07 -0.44 1.00
C -0.91 -1.06 0.31
O -0.74 -1.63 -0.74
C -2.19 -0.96 1.04
C -3.27 -1.53 0.51
Cl -4.80 -1.49 1.26
H 1.70 -0.41 -2.29
H 1.80 1.42 -2.53
H 1.51 2.90 -0.64
H 2.24 2.22 0.83
H 0.49 2.22 0.64
H 2.07 -0.37 1.19
H 1.50 -1.36 -0.18
H -2.21 -0.44 1.98
H -3.23 -2.06 -0.43

19
C=C(C)COC(=O)/C=C/Cl conformer 4, 0.019 eV
C 0.65 2.82 -0.13
C 0.13 1.68 -0.58
C 0.38 1.15 -1.96
C -0.80 0.88 0.28
O -0.23 -0.43 0.43
C -0.98 -1.29 1.12
O -2.06 -1.02 1.59
C -0.36 -2.63 1.27
C 0.84 -2.90 0.77
Cl 1.57 -4.45 0.94
H 0.45 3.17 0.87
H 1.29 3.43 -0.76
H 1.05 1.80 -2.51
H 0.81 0.15 -1.91
H -0.56 1.06 -2.52
H -1.78 0.78 -0.18
H -0.92 1.33 1.26
H -0.94 -3.36 1.81
H 1.44 -2.19 0.22

**C=C(C)COC(=O)/C=C\Cl**

| conformer | shape | energy above the lowest (eV) |
| --- | --- | --- |
| 1 | C1-C2-C4-O5 -121°; C2-C4-O5-C6 -177°; C4-O5-C6-O7 1°; O5-C6-C8-C9 -180° | 0.000 |
| 2 | C1-C2-C4-O5 0°; C2-C4-O5-C6 -180°; C4-O5-C6-O7 0°; O5-C6-C8-C9 -179° | 0.010 |
| 3 | C1-C2-C4-O5 -123°; C2-C4-O5-C6 -177°; C4-O5-C6-O7 0°; O5-C6-C8-C9 -3° | 0.010 |
| 4 | C1-C2-C4-O5 117°; C2-C4-O5-C6 -88°; C4-O5-C6-O7 -3°; O5-C6-C8-C9 -179° | 0.013 |
| 5 | C1-C2-C4-O5 -2°; C2-C4-O5-C6 178°; C4-O5-C6-O7 0°; O5-C6-C8-C9 -6° | 0.024 |

19
C=C(C)COC(=O)/C=C\Cl conformer 1, 0.000 eV
C -0.48 -2.91 -0.85
C 0.30 -1.87 -0.58
C 1.54 -1.55 -1.36
C -0.03 -0.95 0.56
O -0.20 0.37 0.02
C -0.44 1.32 0.95
O -0.49 1.09 2.14
C -0.62 2.63 0.29
C -0.86 3.79 0.90
Cl -1.00 4.04 2.59
H -0.24 -3.60 -1.65
H -1.38 -3.11 -0.28
H 1.48 -0.56 -1.79
H 2.41 -1.56 -0.70
H 1.70 -2.27 -2.15
H -0.94 -1.25 1.07
H 0.78 -0.93 1.29
H -0.55 2.63 -0.78
H -0.98 4.70 0.33

19
C=C(C)COC(=O)/C=C\Cl conformer 2, 0.010 eV
C -0.49 -2.36 0.36
C 0.40 -1.58 0.98
C 1.29 -2.07 2.08
C 0.59 -0.13 0.66
O -0.30 0.26 -0.39
C -0.19 1.55 -0.76
O 0.58 2.33 -0.26
C -1.16 1.83 -1.84
C -1.33 3.00 -2.46
Cl -0.47 4.45 -2.15
H -0.59 -3.40 0.63
H -1.12 -1.98 -0.43
H 1.12 -3.13 2.28
H 1.12 -1.51 3.00
H 2.34 -1.94 1.81
H 1.62 0.06 0.35
H 0.40 0.49 1.53
H -1.78 1.01 -2.15
H -2.06 3.11 -3.24

19
C=C(C)COC(=O)/C=C\Cl conformer 3, 0.010 eV
C 2.57 -0.75 1.14
C 1.53 -0.86 0.31
C 0.78 -2.14 0.10
C 1.08 0.32 -0.49
O -0.31 0.54 -0.17
C -0.88 1.53 -0.86
O -0.31 2.20 -1.69
C -2.31 1.76 -0.53
C -3.12 1.09 0.30
Cl -2.74 -0.26 1.28
H 3.09 0.20 1.27
H 2.94 -1.60 1.70
H 0.83 -2.44 -0.95
H -0.27 -2.01 0.35
H 1.19 -2.94 0.71
H 1.16 0.13 -1.56
H 1.65 1.21 -0.25
H -2.74 2.59 -1.07
H -4.15 1.40 0.41

19
C=C(C)COC(=O)/C=C\Cl conformer 4, 0.013 eV
C 1.79 -0.04 1.81
C 0.93 0.81 1.25
C -0.12 1.55 2.02
C 0.99 1.07 -0.23
O -0.23 0.64 -0.87
C -0.25 -0.65 -1.26
O 0.68 -1.40 -1.15
C -1.57 -0.97 -1.84
C -1.95 -2.15 -2.33
Cl -1.01 -3.57 -2.39
H 1.78 -0.23 2.88
H 2.52 -0.57 1.22
H -0.10 1.28 3.07
H -1.11 1.34 1.62
H 0.03 2.63 1.93
H 1.83 0.57 -0.69
H 1.03 2.14 -0.43
H -2.29 -0.16 -1.87
H -2.95 -2.28 -2.73

**C=C(C)COC(=O)/C=C\N(C)C**

| conformer | shape | energy above the lowest (eV) |
| --- | --- | --- |
| 1 | C1-C2-C4-O5 -4°; C2-C4-O5-C6 -86°; C4-O5-C6-O7 -3°; O5-C6-C8-C9 -168°; C8-C9-N10-C11 -166° | 0.000 |
| 2 | C1-C2-C4-O5 -124°; C2-C4-O5-C6 -177°; C4-O5-C6-O7 1°; O5-C6-C8-C9 -171°; C8-C9-N10-C11 16° | 0.006 |
| 3 | C1-C2-C4-O5 -2°; C2-C4-O5-C6 174°; C4-O5-C6-O7 1°; O5-C6-C8-C9 -172°; C8-C9-N10-C11 -164° | 0.014 |
| 4 | C1-C2-C4-O5 120°; C2-C4-O5-C6 -90°; C4-O5-C6-O7 -2°; O5-C6-C8-C9 -172°; C8-C9-N10-C11 15° | 0.016 |